## Bond dissociation enthalpies of O=C(O)c1c[nH]c2ccccc12 (computed, gas phase, 298.15 K, machine-learned potential, ±0.5 kcal/mol)

bond: radicals formed | bond dissociation enthalpy (kcal/mol)
C-O: O=[C]c1c[nH]c2ccccc12 + [OH] (hydroxyl radical) | 108.8
C-C: O=[C]O + [c]1c[nH]c2ccccc12 | 116.7
O-H: [O]C(=O)c1c[nH]c2ccccc12 + [H] (hydrogen atom) | 109.7
C-H: O=C(O)c1[c][nH]c2ccccc12 + [H] (hydrogen atom) | 120.3
N-H: O=C(O)C1=C[N]c2ccccc21 + [H] (hydrogen atom) | 94.9
C-H: O=C(O)c1c[nH]c2[c]cccc12 + [H] (hydrogen atom) | 113.7
C-H: O=C(O)c1c[nH]c2c[c]ccc12 + [H] (hydrogen atom) | 113.0
C-H: O=C(O)c1c[nH]c2cc[c]cc12 + [H] (hydrogen atom) | 113.0
C-H: O=C(O)c1c[nH]c2ccc[c]c12 + [H] (hydrogen atom) | 114.7